Reaction energies (computed, isolated molecules, 298.15 K, machine-learned potential, ±3 kJ/mol)

| reaction | type | heat of reaction (kJ/mol) | Gibbs energy of reaction (kJ/mol) | log10 K |
| --- | --- | --- | --- | --- |
| COC(C)(OC)[N+](=O)[O-] + ClCl ⇌ COC(CCl)(OC)[N+](=O)[O-] + Cl | chlorination of a saturated carbon | -101 | -98 | 17.2 |
| COC(C)(OC)[N+](=O)[O-] + ClCl ⇌ COC(C)(OCCl)[N+](=O)[O-] + Cl | chlorination of a saturated carbon | -124 | -120 | 21.0 |
| COC(C)(OC)[N+](=O)[O-] + 3 [H][H] ⇌ COC(C)(N)OC + 2 O | reduction of the nitro group with hydrogen | -461 | -446 | 78.2 |
| COC(C)(OC)[N+](=O)[O-] + C ⇌ CC + COC(OC)[N+](=O)[O-] | exchange of groups with methane | 34 | 28 | -4.8 |